**Calculated heats of reaction (isolated molecules, 298.15 K, machine-learned potential, ±0.7 kcal/mol)**

reaction                                                                                                                heat of reaction (kcal/mol)  ΔG (kcal/mol)
CN(C)C1CCCC(c2ccccc2)O1 + nitric acid (O[N+](=O)[O-]) ⇌ CN(C)C1CCCC(c2ccc([N+](=O)[O-])cc2)O1 + water (O)               -28.9                        -26.9
CN(C)C1CCCC(c2ccccc2)O1 + chlorine (ClCl) ⇌ CN(CCl)C1CCCC(c2ccccc2)O1 + hydrogen chloride (Cl)                          -32.7                        -31.5
O=[N+]([O-])C1CCCC([N+](=O)[O-])N1 + chlorine (ClCl) ⇌ O=[N+]([O-])C1CC(Cl)CC([N+](=O)[O-])N1 + hydrogen chloride (Cl)  -28.7                        -28.1
O=[N+]([O-])C1CCCC([N+](=O)[O-])N1 + 3 hydrogen ([H][H]) ⇌ NC1CCCC([N+](=O)[O-])N1 + 2 water (O)                        -107.6                       -104.3
O=C(O)CC(=O)B(O)O + methanol (CO) ⇌ COC(O)(CC(=O)O)B(O)O                                                                -11.6                        1.3
O=C(O)CC(=O)B(O)O + methanol (CO) ⇌ COC(=O)CC(=O)B(O)O + water (O)                                                      -5.8                         -4.5